# Bond dissociation enthalpies (calculated, isolated molecules, 298.15 K, some bonds left out, machine-learned potential, ±2 kJ/mol)

## C=CCC(=O)C=C(O)OC(F)(F)F

{"bond": "C-C", "radicals_formed": "[CH]=C + [CH2]C(=O)C=C(O)OC(F)(F)F", "bond_dissociation_enthalpy_kj_per_mol": 395.7}
{"bond": "C-C", "radicals_formed": "[CH2]C=C + O=[C]C=C(O)OC(F)(F)F", "bond_dissociation_enthalpy_kj_per_mol": 318.6}
{"bond": "C-C", "radicals_formed": "C=CC[C]=O + [CH]=C(O)OC(F)(F)F", "bond_dissociation_enthalpy_kj_per_mol": 476.1}
{"bond": "C-O", "radicals_formed": "C=CCC(=O)C=[C]OC(F)(F)F + [OH]", "bond_dissociation_enthalpy_kj_per_mol": 525.4}
{"bond": "C-O", "radicals_formed": "C=CCC(=O)C=C([O])O + F[C](F)F", "bond_dissociation_enthalpy_kj_per_mol": 311.1}
{"bond": "C-F", "radicals_formed": "C=CCC(=O)C=C(O)O[C](F)F + [F]", "bond_dissociation_enthalpy_kj_per_mol": 529.0}
{"bond": "C-H", "radicals_formed": "[CH]=CCC(=O)C=C(O)OC(F)(F)F + [H]", "bond_dissociation_enthalpy_kj_per_mol": 465.6}
{"bond": "C-H", "radicals_formed": "C=[C]CC(=O)C=C(O)OC(F)(F)F + [H]", "bond_dissociation_enthalpy_kj_per_mol": 451.8}
{"bond": "C-H", "radicals_formed": "C=CCC(=O)[C]=C(O)OC(F)(F)F + [H]", "bond_dissociation_enthalpy_kj_per_mol": 498.3}
{"bond": "O-H", "radicals_formed": "C=CCC(=O)C=C([O])OC(F)(F)F + [H]", "bond_dissociation_enthalpy_kj_per_mol": 373.3}

## COS(=O)(=O)c1cccc(CO)c1

{"bond": "C-O", "radicals_formed": "[CH3] + [O]S(=O)(=O)c1cccc(CO)c1", "bond_dissociation_enthalpy_kj_per_mol": 363.1}
{"bond": "O-S", "radicals_formed": "C[O] + O=[S](=O)c1cccc(CO)c1", "bond_dissociation_enthalpy_kj_per_mol": 335.1}
{"bond": "C-S", "radicals_formed": "CO[S](=O)=O + OCc1c[c]ccc1", "bond_dissociation_enthalpy_kj_per_mol": 369.9}
{"bond": "C-C", "radicals_formed": "COS(=O)(=O)c1c[c]ccc1 + [CH2]O", "bond_dissociation_enthalpy_kj_per_mol": 416.2}
{"bond": "C-O", "radicals_formed": "[CH2]c1cccc(S(=O)(=O)OC)c1 + [OH]", "bond_dissociation_enthalpy_kj_per_mol": 339.3}
{"bond": "C-H", "radicals_formed": "[CH2]OS(=O)(=O)c1cccc(CO)c1 + [H]", "bond_dissociation_enthalpy_kj_per_mol": 420.4}
{"bond": "C-H", "radicals_formed": "COS(=O)(=O)c1[c]ccc(CO)c1 + [H]", "bond_dissociation_enthalpy_kj_per_mol": 480.9}
{"bond": "C-H", "radicals_formed": "COS(=O)(=O)c1c[c]cc(CO)c1 + [H]", "bond_dissociation_enthalpy_kj_per_mol": 473.2}
{"bond": "C-H", "radicals_formed": "COS(=O)(=O)c1cc[c]c(CO)c1 + [H]", "bond_dissociation_enthalpy_kj_per_mol": 472.9}
{"bond": "C-H", "radicals_formed": "COS(=O)(=O)c1cccc([CH]O)c1 + [H]", "bond_dissociation_enthalpy_kj_per_mol": 344.8}
{"bond": "O-H", "radicals_formed": "COS(=O)(=O)c1cccc(C[O])c1 + [H]", "bond_dissociation_enthalpy_kj_per_mol": 438.5}
{"bond": "C-H", "radicals_formed": "COS(=O)(=O)c1[c]c(CO)ccc1 + [H]", "bond_dissociation_enthalpy_kj_per_mol": 479.4}

## COC(=O)C1CC(C#N)CCC1=O

{"bond": "C-O", "radicals_formed": "[CH3] + N#CC1CCC(=O)C(C([O])=O)C1", "bond_dissociation_enthalpy_kj_per_mol": 377.1}
{"bond": "C-O", "radicals_formed": "C[O] + N#CC1CCC(=O)C([C]=O)C1", "bond_dissociation_enthalpy_kj_per_mol": 428.6}
{"bond": "C-C", "radicals_formed": "CO[C]=O + N#CC1C[CH]C(=O)CC1", "bond_dissociation_enthalpy_kj_per_mol": 352.5}
{"bond": "C-C", "radicals_formed": "COC(=O)C1C[CH]CCC1=O + [C]#N", "bond_dissociation_enthalpy_kj_per_mol": 499.9}
{"bond": "C-H", "radicals_formed": "[CH2]OC(=O)C1CC(C#N)CCC1=O + [H]", "bond_dissociation_enthalpy_kj_per_mol": 418.4}
{"bond": "C-H", "radicals_formed": "COC(=O)[C]1CC(C#N)CCC1=O + [H]", "bond_dissociation_enthalpy_kj_per_mol": 389.1}
{"bond": "C-H", "radicals_formed": "COC(=O)C1[CH]C(C#N)CCC1=O + [H]", "bond_dissociation_enthalpy_kj_per_mol": 420.5}
{"bond": "C-H", "radicals_formed": "COC(=O)C1C[C](C#N)CCC1=O + [H]", "bond_dissociation_enthalpy_kj_per_mol": 385.8}
{"bond": "C-H", "radicals_formed": "COC(=O)C1CC(C#N)[CH]CC1=O + [H]", "bond_dissociation_enthalpy_kj_per_mol": 420.6}
{"bond": "C-H", "radicals_formed": "COC(=O)C1CC(C#N)C[CH]C1=O + [H]", "bond_dissociation_enthalpy_kj_per_mol": 389.3}